## Reaction thermochemistry, computed (isolated molecules, 298.15 K, ±0.5 kcal/mol)

{"reaction": "O=CCON=O + hydroxylamine (NO) ⇌ O=NOCC=NO + water (O)", "heat_of_reaction_kcal_per_mol": -14.0}
{"reaction": "O=CCON=O + water (O) ⇌ O=NOCC(O)O", "heat_of_reaction_kcal_per_mol": -10.3}
{"reaction": "O=NOCBr + water (O) ⇌ OCBr + O=NO", "heat_of_reaction_kcal_per_mol": 2.4}
{"reaction": "O=NOCBr + hydrogen chloride (Cl) ⇌ O=NOCCl + hydrogen bromide (Br)", "heat_of_reaction_kcal_per_mol": 1.3}
{"reaction": "O=NOCC1CC1 + chlorine (ClCl) ⇌ O=NOC(Cl)C1CC1 + hydrogen chloride (Cl)", "heat_of_reaction_kcal_per_mol": -30.7}
{"reaction": "O=NOCC1CC1 + water (O) ⇌ hydroxymethylcyclopropane (OCC1CC1) + O=NO", "heat_of_reaction_kcal_per_mol": 5.6}
{"reaction": "O=NOCC1CO1 + chlorine (ClCl) ⇌ O=NOC(Cl)C1CO1 + hydrogen chloride (Cl)", "heat_of_reaction_kcal_per_mol": -30.3}
{"reaction": "O=NOCC1CO1 + methane (C) ⇌ methyloxirane (CC1CO1) + methyl nitrite (CON=O)", "heat_of_reaction_kcal_per_mol": 3.6}